# Isomers of C7H3BrClF2N3O2S3 (calculated, gas phase, 298.15 K, machine-learned potential, ±0.013 eV)

isomer: relative enthalpy (eV)
- N#C[C@@H](Cl)[C@@]1(O)S[C@@](S)(Br)[C@@]1(F)Oc1nsc(F)n1: 0.000
- N#C[C@@H](Cl)[C@@]1(O)S[C@](S)(Br)[C@]1(F)Oc1nsc(F)n1: 0.001
- N#C[C@@H](Cl)[C@@]1(O)S[C@](S)(Br)[C@@]1(F)Oc1nsc(F)n1: 0.023
- N#C[C@@H](Cl)[C@]1(O)S[C@@](S)(Br)[C@@]1(F)Oc1nsc(F)n1: 0.034